## Conformers, calculated (gas phase, atoms numbered as in the SMILES, hydrogens last, ±0.4 kJ/mol)

### C#Cc1cc2cccc(OC(=O)c3nnco3)c2cc1[Si](C)(C)C

conformer	shape	relative energy (kJ/mol)
1	C8-C9-O10-C11 -103°; C9-O10-C11-O12 3°; O10-C11-C13-N14 2°; C19-C20-Si21-C22 -1°	0.00
2	C8-C9-O10-C11 88°; C9-O10-C11-O12 -5°; O10-C11-C13-N14 -10°; C19-C20-Si21-C22 -118°	0.30
3	C8-C9-O10-C11 79°; C9-O10-C11-O12 -6°; O10-C11-C13-N14 -10°; C19-C20-Si21-C22 1°	0.40
4	C8-C9-O10-C11 -106°; C9-O10-C11-O12 2°; O10-C11-C13-N14 172°; C19-C20-Si21-C22 1°	4.16
5	C8-C9-O10-C11 -64°; C9-O10-C11-O12 2°; O10-C11-C13-N14 -175°; C19-C20-Si21-C22 -119°	4.87

### CC[C@H]1CCCC[C@H]1C(=O)[C@H]1CCc2ccccc2C1

conformer	shape	relative energy (kJ/mol)
1	C1-C2-C3-C4 65°; C7-C8-C9-O10 13°; C8-C9-C11-C12 123°; C2 on C3 axial; C9 on C8 equatorial	0.00
2	C1-C2-C3-C4 59°; C7-C8-C9-O10 44°; C8-C9-C11-C12 176°; C2 on C3 axial; C9 on C8 equatorial	6.46
3	C1-C2-C3-C4 63°; C7-C8-C9-O10 18°; C8-C9-C11-C12 -100°; C2 on C3 axial; C9 on C8 equatorial	7.75
4	C1-C2-C3-C4 162°; C7-C8-C9-O10 83°; C8-C9-C11-C12 -72°; C2 on C3 equatorial; C9 on C8 axial	8.27
5	C1-C2-C3-C4 59°; C7-C8-C9-O10 40°; C8-C9-C11-C12 -49°; C2 on C3 axial; C9 on C8 equatorial	9.03

### CC[C@H]1CCCC[C@H]1C(=O)[C@@H]1CCc2ccccc2C1

conformer	shape	relative energy (kJ/mol)
1	C1-C2-C3-C4 178°; C7-C8-C9-O10 106°; C8-C9-C11-C12 -114°; C2 on C3 equatorial; C9 on C8 axial	0.00
2	C1-C2-C3-C4 66°; C7-C8-C9-O10 94°; C8-C9-C11-C12 -90°; C2 on C3 equatorial; C9 on C8 axial	0.15
3	C1-C2-C3-C4 63°; C7-C8-C9-O10 15°; C8-C9-C11-C12 -121°; C2 on C3 axial; C9 on C8 equatorial	1.51
4	C1-C2-C3-C4 64°; C7-C8-C9-O10 57°; C8-C9-C11-C12 -166°; C2 on C3 equatorial; C9 on C8 axial	3.26

### OCc1nc(Cc2cncnc2SC/C=N/O)n[nH]1

conformer	shape	relative energy (kJ/mol)
1	H20-O1-C2-C3 178°; O1-C2-C3-N4 178°; N4-C5-C6-C7 -71°; C5-C6-C7-C8 -81°; N11-C12-S13-C14 -6°	0.00
2	H20-O1-C2-C3 80°; O1-C2-C3-N4 -159°; N4-C5-C6-C7 -107°; C5-C6-C7-C8 -95°; N11-C12-S13-C14 -6°	2.17
3	H20-O1-C2-C3 15°; O1-C2-C3-N4 -13°; N4-C5-C6-C7 -65°; C5-C6-C7-C8 -85°; N11-C12-S13-C14 -6°; hydrogen bond O1-H···N4 2.14 Å	3.05
4	H20-O1-C2-C3 60°; O1-C2-C3-N4 -83°; N4-C5-C6-C7 -69°; C5-C6-C7-C8 -79°; N11-C12-S13-C14 -5°	4.93
5	H20-O1-C2-C3 178°; O1-C2-C3-N4 179°; N4-C5-C6-C7 -85°; C5-C6-C7-C8 -86°; N11-C12-S13-C14 -8°	6.38

### OCc1nc(Cc2cncnc2SC/C=N\O)n[nH]1

conformer	shape	relative energy (kJ/mol)
1	H20-O1-C2-C3 79°; O1-C2-C3-N4 -161°; N4-C5-C6-C7 -43°; C5-C6-C7-C8 116°; N11-C12-S13-C14 2°	0.00
2	H20-O1-C2-C3 79°; O1-C2-C3-N4 -161°; N4-C5-C6-C7 -41°; C5-C6-C7-C8 115°; N11-C12-S13-C14 2°	0.01
3	H20-O1-C2-C3 -24°; O1-C2-C3-N4 23°; N4-C5-C6-C7 -73°; C5-C6-C7-C8 -6°; N11-C12-S13-C14 0°; hydrogen bond O1-H···N4 2.20 Å	4.10
4	H20-O1-C2-C3 28°; O1-C2-C3-N4 -27°; N4-C5-C6-C7 -76°; C5-C6-C7-C8 -9°; N11-C12-S13-C14 0°; hydrogen bond O1-H···N4 2.24 Å	4.18

### CC(C)C[P@](C)OC(=O)c1ccsn1

conformer	shape	relative energy (kJ/mol)
1	C1-C2-C4-P5 -62°; C2-C4-P5-C6 -173°; C4-P5-O7-C8 179°; P5-O7-C8-O9 -10°; O7-C8-C10-C11 178°	0.00
2	C1-C2-C4-P5 -178°; C2-C4-P5-C6 172°; C4-P5-O7-C8 -95°; P5-O7-C8-O9 10°; O7-C8-C10-C11 179°	0.62
3	C1-C2-C4-P5 -66°; C2-C4-P5-C6 -78°; C4-P5-O7-C8 -81°; P5-O7-C8-O9 8°; O7-C8-C10-C11 178°	2.60
4	C1-C2-C4-P5 -63°; C2-C4-P5-C6 -76°; C4-P5-O7-C8 178°; P5-O7-C8-O9 -8°; O7-C8-C10-C11 -179°	2.98
5	C1-C2-C4-P5 68°; C2-C4-P5-C6 175°; C4-P5-O7-C8 178°; P5-O7-C8-O9 -9°; O7-C8-C10-C11 0°	5.27